Reaction enthalpies from bond strengths, computed (isolated molecules, 298.15 K, bond dissociation enthalpies in kcal/mol, machine-learned potential, ±0.5 kcal/mol)

NC(=O)C=CCS + C → CSCC=CC(N)=O + [H][H]
Broken: S-H in NC(=O)C=CCS 87.5, C-H in C 104.7
Formed: S-C in CSCC=CC(N)=O 74.7, H-H in [H][H] 104.1
ΔH = 192.2 - 178.8 = 13.4 kcal/mol